Heats of reaction (computed, isolated molecules, 298.15 K, ±2 kJ/mol)

reaction	type	ΔH (kJ/mol)
CNC(=O)CCN + ClCl = CNC(=O)C(Cl)CN + Cl	chlorination of a saturated carbon	-121.9
CNC(=O)CCN + C = CCCN + CNC=O	exchange of groups with methane	46.1
CNC(=O)CCN + ClCl = NCCC(=O)NCCl + Cl	chlorination of a saturated carbon	-127.5
CNC(=O)CCN + C = CCC(=O)NC + CN	exchange of groups with methane	29.8
CNC(=O)CCO + ClCl = O=C(CCO)NCCl + Cl	chlorination of a saturated carbon	-122.6
CNC(=O)CCO = CNC(=O)CC=O + [H][H]	loss of hydrogen from the alcohol	80.9
CNC(=O)CCO = C=CC(=O)NC + O	loss of water	46.3
CNC(=O)CCO + C = CCCO + CNC=O	exchange of groups with methane	48.6
CNC(=O)CCOC + C = CCCOC + CNC=O	exchange of groups with methane	41.8
CNC(=O)CCOC + O = CN + COCCC(=O)O	hydrolysis of the C(=O)-N bond	32.7
CNC(=O)CCOC + C = CCC(=O)NC + COC	exchange of groups with methane	30.6
CNC(=O)CCOC + ClCl = CNC(=O)CCOCCl + Cl	chlorination of a saturated carbon	-132.8
CNC(=O)CN + ClCl = CNC(=O)C(N)Cl + Cl	chlorination of a saturated carbon	-132.5
CNC(=O)CN + C = CN + CNC(C)=O	exchange of groups with methane	26.0
CNC(=O)CN + C = CCN + CNC=O	exchange of groups with methane	43.2
CNC(=O)CN + ClCl = NCC(=O)NCCl + Cl	chlorination of a saturated carbon	-125.8
CNC(=O)COC + ClCl = CNC(=O)C(Cl)OC + Cl	chlorination of a saturated carbon	-126.8
CNC(=O)COC + C = CCOC + CNC=O	exchange of groups with methane	35.8
CNC(=O)COC + O = CN + COCC(=O)O	hydrolysis of the C(=O)-N bond	41.5
CNC(=O)COC + C = CNC(C)=O + COC	exchange of groups with methane	24.1
CNC(=O)COC(C)=O + C = CNC(C)=O + COC(C)=O	exchange of groups with methane	14.6
CNC(=O)COC(C)=O + ClCl = CNC(=O)C(Cl)OC(C)=O + Cl	chlorination of a saturated carbon	-112.3
CNC(=O)COC(C)=O + ClCl = CNC(=O)COC(=O)CCl + Cl	chlorination of a saturated carbon	-97.5
CNC(=O)COC(C)=O + O = CC(=O)O + CNC(=O)CO	hydrolysis of the C(=O)-O bond	7.2
CNC(=O)COC(F)(F)F + ClCl = O=C(COC(F)(F)F)NCCl + Cl	chlorination of a saturated carbon	-120.0
CNC(=O)COC(F)(F)F + C = CNC(C)=O + COC(F)(F)F	exchange of groups with methane	14.2
CNC(=O)COC(F)(F)F + O = CN + O=C(O)COC(F)(F)F	hydrolysis of the C(=O)-N bond	45.2
CNC(=O)COC(F)(F)F + ClCl = CNC(=O)C(Cl)OC(F)(F)F + Cl	chlorination of a saturated carbon	-103.9
CNC(=O)CON=O + ClCl = CNC(=O)C(Cl)ON=O + Cl	chlorination of a saturated carbon	-111.6
CNC(=O)CON=O + C = CCON=O + CNC=O	exchange of groups with methane	30.1
CNC(=O)CON=O + C = CNC(C)=O + CON=O	exchange of groups with methane	19.1
CNC(=O)CON=O + O = CNC(=O)CO + O=NO	hydrolysis of the nitrite	15.3
CNC(=O)COOC + ClCl = CNC(=O)COOCCl + Cl	chlorination of a saturated carbon	-127.7
CNC(=O)COOC + ClCl = COOCC(=O)NCCl + Cl	chlorination of a saturated carbon	-123.3
CNC(=O)COOC + O = CN + COOCC(=O)O	hydrolysis of the C(=O)-N bond	38.8
CNC(=O)COOC + C = CCOOC + CNC=O	exchange of groups with methane	36.3
CNC(=O)COP(=O)(OC)OC + C = CCOP(=O)(OC)OC + CNC=O	exchange of groups with methane	35.9
CNC(=O)COP(=O)(OC)OC + C = CNC(C)=O + COP(=O)(OC)OC	exchange of groups with methane	25.0
CNC(=O)COP(=O)(OC)OC + O = CN + COP(=O)(OC)OCC(=O)O	hydrolysis of the C(=O)-N bond	40.7
CNC(=O)COP(=O)(OC)OC + O = CNC(=O)CO + COP(=O)(O)OC	hydrolysis of the phosphate	10.2
CNC(=O)CO[N+](=O)[O-] + O = CN + O=C(O)CO[N+](=O)[O-]	hydrolysis of the C(=O)-N bond	36.4
CNC(=O)CO[N+](=O)[O-] + C = CNC(C)=O + CO[N+](=O)[O-]	exchange of groups with methane	11.4
CNC(=O)CO[N+](=O)[O-] + O = CNC(=O)CO + O[N+](=O)[O-]	hydrolysis of the nitrate	12.2
CNC(=O)CO[N+](=O)[O-] + C = CCO[N+](=O)[O-] + CNC=O	exchange of groups with methane	23.7
CNC(=O)CP(C)C + O = CN + CP(C)CC(=O)O	hydrolysis of the C(=O)-N bond	26.5
CNC(=O)CP(C)C + C = CNC(C)=O + CP(C)C	exchange of groups with methane	12.1
CNC(=O)CP(C)C + ClCl = CNC(=O)C(Cl)P(C)C + Cl	chlorination of a saturated carbon	-116.4
CNC(=O)CP(C)C + ClCl = CNC(=O)CP(C)CCl + Cl	chlorination of a saturated carbon	-115.7